Enthalpies of isomers, computed (gas phase, 298.15 K, ±0.3 kcal/mol)

C18H27NO2S2:

isomer: enthalpy above the lowest of these (kcal/mol)
- C[C@H]1C[C@@H](Cc2cscc2NC(=O)[C@@H]2CC[C@@H](CCO)CC2)S1: 0.0
- C[C@H]1C[C@H](Cc2cscc2NC(=O)[C@@H]2CC[C@H](CCO)CC2)S1: 1.4
- C[C@H]1C[C@H](Cc2cscc2NC(=O)[C@@H]2CC[C@@H](CCO)CC2)S1: 2.1
- C[C@H]1C[C@@H](Cc2cscc2NC(=O)[C@@H]2CC[C@H](CCO)CC2)S1: 2.2

C8H16OSi:

- OCC[C@H]1CCC=C[C@H]1[SiH3]: 0.0
- COC[C@H]1CCC=C[C@H]1[SiH3]: 7.9
- COC[C@H]1C=CCC[C@H]1[SiH3]: 9.0
- COC[C@H]1C=C1[Si](C)(C)C: 22.0

C12H25F2NOSi:

- C[Si](C)(C)[C@H](O)C[C@@H]1CCCC[C@@H]1NC(F)F: 0.0
- C[Si](C)(C)[C@H](O)C[C@H]1CCCC[C@@H]1NC(F)F: 0.4
- C[Si](C)(C)[C@H](O)C[C@H]1CCCC[C@H]1NC(F)F: 0.4
- C[Si](C)(C)[C@H](O)C[C@@H]1CCCC[C@H]1NC(F)F: 3.9